# Calculated enthalpies of isomers (isolated molecules, 298.15 K)

## C7H13NO2 (±0.8 kJ/mol)

isomer	relative enthalpy (kJ/mol)
N[C@@H]1CCC[C@H](C(=O)O)C1	0.0
N[C@@H]1CCC[C@@H](C(=O)O)C1	1.4

## C11H20BFO2 (±1 kJ/mol)

isomer	relative enthalpy (kJ/mol)
OB(O)[C@@H]1CC[C@@]2(F)CCCCC[C@@H]2C1	0.0
OB(O)[C@@H]1CC[C@]2(F)CCCCC[C@@H]2C1	2.5
OB(O)[C@@H]1CC[C@@]2(F)CCCCC[C@H]2C1	2.6
OB(O)[C@@H]1CC[C@]2(F)CCCCC[C@H]2C1	4.9

## C10H14 (±0.8 kJ/mol)

isomer	relative enthalpy (kJ/mol)
C=C/C(=C\C(=C)C)C1CC1	0.0
C=C/C(=C/C(=C)C)C1CC1	2.2

## C5H7F4NO (±0.9 kJ/mol)

isomer	relative enthalpy (kJ/mol)
C/N=C(\CCF)OC(F)(F)F	0.0
C/N=C(/CCF)OC(F)(F)F	0.9

## C4H8ClN (±0.7 kJ/mol)

isomer	relative enthalpy (kJ/mol)
CC/C=N/CCl	0.0
CC/C=N\CCl	13.3

## C13H17BClNO2 (±1.2 kJ/mol)

isomer	relative enthalpy (kJ/mol)
OB(O)c1cccc(/C(Cl)=N/CC2CCCC2)c1	0.0
OB(O)c1cccc(/C(Cl)=N\CC2CCCC2)c1	23.7

## C7H9NO (±1.7 kJ/mol)

isomer	relative enthalpy (kJ/mol)
NC(=O)C1C=CCC=C1	0.0
C1=CC([C@@H]2CO2)C=CN1	178.7
C=C[C@@H]1C=C1NC(C)=O	217.0
NC(=O)[C@@H]1C=C1C1CC1	217.4
C=CC[C@@H]1C=C1C(N)=O	219.6
NC(=O)C1=C[C@@H]1C1CC1	247.7

## C5H7NO2S (±1.7 kJ/mol)

isomer	relative enthalpy (kJ/mol)
C=C[C@@H](N=C=O)[S@](C)=O	0.0
C[S@@](=O)C#CCC(N)=O	73.4
C=C[C@@H](OC#N)[S@@](C)=O	129.1
C=C(/C=C/[N+](=O)[O-])SC	236.6
C=CCS/C=C\[N+](=O)[O-]	246.0
C=CS[C@@H](C=C)[N+](=O)[O-]	264.5